Bond lengths and angles, calculated (isolated molecules, atoms numbered as in the SMILES, hydrogens last)

CN[C@H]1N[C@](N)(C(F)F)C[C@H]1C

bond: length (Å)
C1-N2: 1.457
N2-C3: 1.468
C3-N4: 1.444
N4-C5: 1.462
C5-N6: 1.456
C5-C7: 1.519
C7-F8: 1.352
C7-F9: 1.366
C5-C10: 1.540
C10-C11: 1.532
C11-C12: 1.517
C11-C3: 1.528

angle: value (degrees)
C1-N2-C3: 112.4
N2-C3-N4: 112.9
N2-C3-C11: 110.6
N4-C3-C11: 100.6
C3-N4-C5: 108.5
N4-C5-N6: 117.2
N4-C5-C7: 109.1
N4-C5-C10: 103.4
N6-C5-C7: 105.7
N6-C5-C10: 110.1
C7-C5-C10: 111.5
C5-C7-F8: 111.4
C5-C7-F9: 109.3
F8-C7-F9: 107.1

CN[C@H]1N[C@@](N)(C(F)F)C[C@H]1C

bond: length (Å)
C1-N2: 1.458
N2-C3: 1.453
C3-N4: 1.460
N4-C5: 1.471
C5-N6: 1.452
C5-C7: 1.524
C7-F8: 1.358
C7-F9: 1.366
C5-C10: 1.540
C10-C11: 1.529
C11-C12: 1.519
C11-C3: 1.534

angle: value (degrees)
C1-N2-C3: 112.6
N2-C3-N4: 108.4
N2-C3-C11: 110.8
N4-C3-C11: 104.7
C3-N4-C5: 107.5
N4-C5-N6: 108.8
N4-C5-C7: 107.4
N4-C5-C10: 106.9
N6-C5-C7: 112.0
N6-C5-C10: 111.4
C7-C5-C10: 110.1
C5-C7-F8: 110.4
C5-C7-F9: 109.4
F8-C7-F9: 106.3

CS[C@H]1CCC[C@H]([N+](=O)[O-])N1

bond: length (Å)
C1-S2: 1.803
S2-C3: 1.805
C3-C4: 1.519
C4-C5: 1.525
C5-C6: 1.522
C6-C7: 1.517
C7-N8: 1.564
N8=O9: 1.220
N8-O10: 1.219
C7-N11: 1.414
N11-C3: 1.464

angle: value (degrees)
C1-S2-C3: 101.1
S2-C3-C4: 114.2
S2-C3-N11: 109.4
C4-C3-N11: 109.9
C3-C4-C5: 110.1
C4-C5-C6: 110.1
C5-C6-C7: 110.6
C6-C7-N8: 108.0
C6-C7-N11: 112.6
N8-C7-N11: 112.5
C7-N8-O9: 117.8
C7-N8-O10: 116.9
O9-N8-O10: 125.3
C7-N11-C3: 116.7